Conformers (calculated, isolated molecules, atoms numbered as in the SMILES, hydrogens last, ±0.1 kcal/mol):

c1ccc2cc(NCC3CCCC3)ncc2c1

conformer	shape	ΔE (kcal/mol)
1	C5-C6-N7-C8 -20°; C6-N7-C8-C9 -68°; N7-C8-C9-C10 -177°	0.00
2	C5-C6-N7-C8 20°; C6-N7-C8-C9 68°; N7-C8-C9-C10 178°	0.01
3	C5-C6-N7-C8 17°; C6-N7-C8-C9 174°; N7-C8-C9-C10 -58°	0.54
4	C5-C6-N7-C8 -17°; C6-N7-C8-C9 103°; N7-C8-C9-C10 -56°	0.65
5	C5-C6-N7-C8 -160°; C6-N7-C8-C9 69°; N7-C8-C9-C10 177°	0.93

NCS(=O)(=O)C#Cc1nnnn1C(N)=O

conformer	shape	ΔE (kcal/mol)
1	H16-N1-C2-S3 54°; N1-C2-S3-O4 176°; N11-N12-C13-N14 0°; N12-C13-N14-H20 -180°; hydrogen bond N1-H···O15 2.18 Å	0.00
2	H16-N1-C2-S3 61°; N1-C2-S3-O4 66°; N11-N12-C13-N14 1°; N12-C13-N14-H20 -179°	2.15
3	H16-N1-C2-S3 -61°; N1-C2-S3-O4 -64°; N11-N12-C13-N14 -2°; N12-C13-N14-H20 0°	2.17
4	H16-N1-C2-S3 -60°; N1-C2-S3-O4 -66°; N11-N12-C13-N14 0°; N12-C13-N14-H20 -180°	3.21

CS(=O)(=O)[C@@](N)(C#N)Cc1ccc([N+](=O)[O-])cc1

conformer	shape	ΔE (kcal/mol)
1	C1-S2-C5-N6 -159°; S2-C5-N6-H22 -65°; S2-C5-C9-C10 -61°; C5-C9-C10-C11 103°; C12-C13-N14-O15 -2°	0.00
2	C1-S2-C5-N6 -64°; S2-C5-N6-H22 178°; S2-C5-C9-C10 175°; C5-C9-C10-C11 84°; C12-C13-N14-O15 -180°	0.54
3	C1-S2-C5-N6 -170°; S2-C5-N6-H22 -59°; S2-C5-C9-C10 -176°; C5-C9-C10-C11 92°; C12-C13-N14-O15 1°	1.49
4	C1-S2-C5-N6 -69°; S2-C5-N6-H22 -45°; S2-C5-C9-C10 -175°; C5-C9-C10-C11 89°; C12-C13-N14-O15 180°	1.57
5	C1-S2-C5-N6 -77°; S2-C5-N6-H22 -49°; S2-C5-C9-C10 68°; C5-C9-C10-C11 -98°; C12-C13-N14-O15 -1°	1.74

CC(C)(C)C/C(=N/O)C(=O)O

conformer	shape	ΔE (kcal/mol)
1	C1-C2-C5-C6 66°; C2-C5-C6-N7 -94°; C6-N7-O8-H23 -177°; C5-C6-C9-O10 18°; C6-C9-O11-H24 -10°; hydrogen bond O11-H···O8 1.75 Å	0.00
2	C1-C2-C5-C6 61°; C2-C5-C6-N7 107°; C6-N7-O8-H23 -177°; C5-C6-C9-O10 -52°; C6-C9-O11-H24 -180°	1.13
3	C1-C2-C5-C6 173°; C2-C5-C6-N7 -109°; C6-N7-O8-H23 179°; C5-C6-C9-O10 -112°; C6-C9-O11-H24 -180°	1.79
4	C1-C2-C5-C6 -62°; C2-C5-C6-N7 0°; C6-N7-O8-H23 -179°; C5-C6-C9-O10 -75°; C6-C9-O11-H24 -179°	3.21

CC(C)(C)C/C(=N\O)C(=O)O

conformer	shape	ΔE (kcal/mol)
1	C1-C2-C5-C6 64°; C2-C5-C6-N7 -93°; C6-N7-O8-H23 -177°; C5-C6-C9-O10 5°; C6-C9-O11-H24 -2°; hydrogen bond O11-H···N7 2.01 Å	0.00
2	C1-C2-C5-C6 -177°; C2-C5-C6-N7 -95°; C6-N7-O8-H23 -178°; C5-C6-C9-O10 15°; C6-C9-O11-H24 -178°	1.61

C=C[C@@H](OC/C=C\F)C(C)(C)C

conformer	shape	ΔE (kcal/mol)
1	C1-C2-C3-O4 116°; C2-C3-O4-C5 -76°; C3-O4-C5-C6 -76°; O4-C5-C6-C7 115°; C2-C3-C9-C10 176°	0.00
2	C1-C2-C3-O4 122°; C2-C3-O4-C5 -72°; C3-O4-C5-C6 180°; O4-C5-C6-C7 125°; C2-C3-C9-C10 -62°	0.81
3	C1-C2-C3-O4 122°; C2-C3-O4-C5 -71°; C3-O4-C5-C6 -176°; O4-C5-C6-C7 -130°; C2-C3-C9-C10 -62°	0.86
4	C1-C2-C3-O4 -9°; C2-C3-O4-C5 -110°; C3-O4-C5-C6 67°; O4-C5-C6-C7 -119°; C2-C3-C9-C10 176°	1.85